Bonds broken and formed (calculated, isolated molecules, 298.15 K, bond dissociation enthalpies in kcal/mol, machine-learned potential, ±0.5 kcal/mol)

CP(C)C(CO)CC(F)F + O → OO + CC(CC(F)F)P(C)C
Broken: O-C in CP(C)C(CO)CC(F)F 91.1, O-H in O 118.6
Formed: O-O in OO 50.1, C-H in CC(CC(F)F)P(C)C 99.1
ΔH = 209.7 - 149.2 = 60.5 kcal/mol

Cc1ccc(CC(N)=O)cc1 + C → CCC(N)=O + Cc1ccccc1
Broken: C-C in Cc1ccc(CC(N)=O)cc1 100.4, C-H in C 104.7
Formed: C-C in CCC(N)=O 86.6, C-H in Cc1ccccc1 112.9
ΔH = 205.1 - 199.5 = 5.6 kcal/mol

CC(=O)CCCO + [H][H] → CC=O + CCCO
Broken: C-C in CC(=O)CCCO 85.4, H-H in [H][H] 104.1
Formed: C-H in CC=O 89.1, C-H in CCCO 101.5
ΔH = 189.5 - 190.6 = -1.1 kcal/mol